Calculated conformers of O=C(/C=C\CS)CS (gas phase, atoms numbered as in the SMILES, hydrogens last, from a machine-learned potential, ±0.1 kcal/mol)

conformer: shape | energy above the lowest (kcal/mol)
1: O1-C2-C3-C4 19°; C3-C4-C5-S6 -94°; C4-C5-S6-H13 71°; O1-C2-C7-S8 103°; C2-C7-S8-H16 -60° | 0.00
2: O1-C2-C3-C4 -14°; C3-C4-C5-S6 93°; C4-C5-S6-H13 -71°; O1-C2-C7-S8 113°; C2-C7-S8-H16 -61° | 0.16
3: O1-C2-C3-C4 -16°; C3-C4-C5-S6 94°; C4-C5-S6-H13 -71°; O1-C2-C7-S8 4°; C2-C7-S8-H16 -5° | 0.45
4: O1-C2-C3-C4 -14°; C3-C4-C5-S6 92°; C4-C5-S6-H13 -71°; O1-C2-C7-S8 -102°; C2-C7-S8-H16 -76° | 1.43
5: O1-C2-C3-C4 -19°; C3-C4-C5-S6 95°; C4-C5-S6-H13 -71°; O1-C2-C7-S8 125°; C2-C7-S8-H16 170° | 2.13